Calculated conformers (isolated molecules, atoms numbered as in the SMILES, hydrogens last, machine-learned potential, ±0.4 kJ/mol)

N/N=C\C=C\C(F)(F)F:

conformer	shape	energy above the lowest (kJ/mol)
1	H10-N1-N2-C3 -163°; N2-C3-C4-C5 174°; C4-C5-C6-F7 -118°	0.00
2	H10-N1-N2-C3 -158°; N2-C3-C4-C5 -29°; C4-C5-C6-F7 -123°	5.22
3	H10-N1-N2-C3 28°; N2-C3-C4-C5 -68°; C4-C5-C6-F7 -120°	16.45

N/N=C/C=C\[C@H]1CO1:

conformer	shape	energy above the lowest (kJ/mol)
1	H9-N1-N2-C3 29°; N2-C3-C4-C5 -179°; C4-C5-C6-C7 150°	0.00
2	H9-N1-N2-C3 -154°; N2-C3-C4-C5 -179°; C4-C5-C6-C7 -72°	1.76
3	H9-N1-N2-C3 154°; N2-C3-C4-C5 -180°; C4-C5-C6-C7 -83°	2.05

N/N=C\C=C/[C@H]1CO1:

conformer	shape	energy above the lowest (kJ/mol)
1	H9-N1-N2-C3 163°; N2-C3-C4-C5 -163°; C4-C5-C6-C7 148°	0.00
2	H9-N1-N2-C3 -163°; N2-C3-C4-C5 163°; C4-C5-C6-C7 148°	0.33
3	H9-N1-N2-C3 -153°; N2-C3-C4-C5 -55°; C4-C5-C6-C7 144°	2.05

N/N=C\C=C\[C@H]1CO1:

conformer	shape	energy above the lowest (kJ/mol)
1	H9-N1-N2-C3 162°; N2-C3-C4-C5 -174°; C4-C5-C6-C7 150°	0.00
2	H9-N1-N2-C3 -36°; N2-C3-C4-C5 175°; C4-C5-C6-C7 -66°	0.61
3	H9-N1-N2-C3 160°; N2-C3-C4-C5 -175°; C4-C5-C6-C7 -71°	1.47
4	H9-N1-N2-C3 157°; N2-C3-C4-C5 28°; C4-C5-C6-C7 -68°	8.01
5	H9-N1-N2-C3 -156°; N2-C3-C4-C5 -29°; C4-C5-C6-C7 -69°	8.21